**Electron affinities of radicals (computed, gas phase, 298.15 K, from a machine-learned potential, ±0.02 eV)**

radical: anion | electron affinity (eV)
- CC(C)(CN)C[S]: CC(C)(CN)C[S-] | 2.203
- CC(C)(C[NH])c1ccccc1: CC(C)(C[NH-])c1ccccc1 | 1.043
- CC(C)(C[O])C(F)(F)F: CC(C)(C[O-])C(F)(F)F | 2.309